Bonds broken and formed (calculated, gas phase, 298.15 K, bond dissociation enthalpies in kJ/mol, machine-learned potential, ±2 kJ/mol)

NCCNc1ccccc1 + hydrogen fluoride (F) -> NCCNc1cccc(F)c1 + hydrogen ([H][H])
Broken: C-H in NCCNc1ccccc1 469, F-H in hydrogen fluoride (F) 570
Formed: C-F in NCCNc1cccc(F)c1 531, H-H in hydrogen ([H][H]) 435
ΔH = 1039 - 966 = 73 kJ/mol

NCNc1cccc(Br)c1 + methane (C) -> CNCN + bromobenzene (Brc1ccccc1)
Broken: N-C in NCNc1cccc(Br)c1 422, C-H in methane (C) 438
Formed: N-C in CNCN 338, C-H in bromobenzene (Brc1ccccc1) 472
ΔH = 860 - 810 = 50 kJ/mol